Isomers of C11H17ClN2O4S2 (calculated, gas phase, 298.15 K, ±0.3 kcal/mol)

{"isomer": "C=C[C@@]1(Cl)CS[C@](/C=N/O)([N+](=O)[O-])[C@@]1(CCO)SCC", "enthalpy_above_the_lowest_of_these_kcal_per_mol": 0.0}
{"isomer": "C=C[C@@]1(Cl)CS[C@@](/C=N\\O)([N+](=O)[O-])[C@@]1(CCO)SCC", "enthalpy_above_the_lowest_of_these_kcal_per_mol": 0.3}
{"isomer": "C=C[C@@]1(Cl)CS[C@@](/C=N/O)([N+](=O)[O-])[C@@]1(CCO)SCC", "enthalpy_above_the_lowest_of_these_kcal_per_mol": 1.6}
{"isomer": "C=C[C@@]1(Cl)CS[C@@](/C=N/O)([N+](=O)[O-])[C@]1(CCO)SCC", "enthalpy_above_the_lowest_of_these_kcal_per_mol": 1.8}